Bond dissociation enthalpies (computed, isolated molecules, 298.15 K, from a machine-learned potential, ±0.5 kcal/mol):

O=C1CCCC1CO:

bond	radicals formed	bond dissociation enthalpy (kcal/mol)
C-C	O=C1[CH]CCC1 + [CH2]O	80.4
C-O	[CH2]C1CCCC1=O + hydroxyl radical, [OH]	96.1
C-H	O=C1[CH]CCC1CO + hydrogen atom, [H]	91.3
C-H	O=C1C[CH]CC1CO + hydrogen atom, [H]	98.6
C-H	O=C1CC[CH]C1CO + hydrogen atom, [H]	98.9
C-H	O=C1CCC[C]1CO + hydrogen atom, [H]	89.3
C-H	O=C1CCCC1[CH]O + hydrogen atom, [H]	93.9
O-H	[O]CC1CCCC1=O + hydrogen atom, [H]	106.9

O=C1NC(=O)C(CO)N1:

bond	radicals formed	bond dissociation enthalpy (kcal/mol)
C-C	O=C1[CH]NC(=O)N1 + [CH2]O	74.2
C-O	[CH2]C1NC(=O)NC1=O + hydroxyl radical, [OH]	96.3
N-H	O=C1[N]C(=O)C(CO)N1 + hydrogen atom, [H]	120.6
C-H	O=C1N[C](CO)C(=O)N1 + hydrogen atom, [H]	85.0
C-H	O=C1NC(=O)C([CH]O)N1 + hydrogen atom, [H]	95.4
O-H	[O]CC1NC(=O)NC1=O + hydrogen atom, [H]	106.9
N-H	O=C1[N]C(CO)C(=O)N1 + hydrogen atom, [H]	107.9

FC=CCC1CC1:

bond	radicals formed	bond dissociation enthalpy (kcal/mol)
C-F	fluorine atom, [F] + [CH]=CCC1CC1	124.1
C-C	[CH]=CF + [CH2]C1CC1	101.6
C-C	[CH2]C=CF + [CH]1CC1	83.8
C-H	F[C]=CCC1CC1 + hydrogen atom, [H]	112.9
C-H	FC=[C]CC1CC1 + hydrogen atom, [H]	111.6
C-H	FC=C[CH]C1CC1 + hydrogen atom, [H]	84.8
C-H	FC=CC[C]1CC1 + hydrogen atom, [H]	106.7
C-H	FC=CCC1[CH]C1 + hydrogen atom, [H]	108.8

CCC1OC1C(=O)OC:

bond	radicals formed	bond dissociation enthalpy (kcal/mol)
C-C	methyl radical, [CH3] + [CH2]C1OC1C(=O)OC	87.9
C-C	ethyl radical, [CH2]C + COC(=O)C1[CH]O1	96.5
C-C	CCC1[CH]O1 + CO[C]=O	96.6
C-O	CCC1OC1[C]=O + methoxy radical, C[O]	100.2
C-O	CCC1OC1C([O])=O + methyl radical, [CH3]	88.6
C-H	[CH2]CC1OC1C(=O)OC + hydrogen atom, [H]	102.0
C-H	C[CH]C1OC1C(=O)OC + hydrogen atom, [H]	97.3
C-H	CC[C]1OC1C(=O)OC + hydrogen atom, [H]	102.4
C-H	CCC1O[C]1C(=O)OC + hydrogen atom, [H]	100.7
C-H	[CH2]OC(=O)C1OC1CC + hydrogen atom, [H]	99.5